Calculated reaction thermochemistry (gas phase, 298.15 K, ±1.9 kJ/mol)

reaction: ΔH (kJ/mol); ΔG (kJ/mol)
CC(=O)OO (peracetic acid) + C (methane) -> CC (ethane) + O=COO (performic acid): 47; 46
CC(=O)OO (peracetic acid) + [H][H] (hydrogen) -> CC(=O)O (acetic acid) + O (water): -327; -337
CC(=O)OO (peracetic acid) + CSC (dimethyl sulfide) -> CC(=O)O (acetic acid) + CS(C)=O (dimethyl sulfoxide): -199; -198
CC(=O)OO (peracetic acid) + ClCl (chlorine) -> O=C(CCl)OO + Cl (hydrogen chloride): -87; -84